Calculated positions (Å), relaxed molecules. Atoms in the order of the SMILES, hydrogens last

21
C5H11NO3S
C -0.743 -2.790 -0.988
C -0.885 -1.285 -1.163
C 0.050 -0.527 -0.227
C -0.075 0.980 -0.388
N -1.366 1.424 0.208
O -2.130 1.884 -0.602
S 1.236 1.893 0.438
C 1.091 1.442 2.136
O 2.474 1.387 -0.071
O 0.908 3.281 0.315
H -1.411 -3.328 -1.658
H -0.983 -3.086 0.032
H 0.276 -3.111 -1.199
H -0.659 -1.006 -2.195
H -1.917 -0.985 -0.978
H -0.173 -0.796 0.809
H 1.087 -0.802 -0.425
H -0.012 1.304 -1.429
H 0.080 1.658 2.470
H 1.345 0.393 2.257
H 1.809 2.070 2.659

SMILES: CCC[C@@H](N=O)S(C)(=O)=O

27
C13H14
C 4.370 -0.773 1.045
C 3.834 -0.046 0.247
C 3.155 0.812 -0.727
C 1.842 0.219 -1.163
C 0.626 0.750 -1.002
C 0.330 2.064 -0.342
C -0.590 -0.003 -1.478
C -1.467 -0.462 -0.336
C -0.934 -1.257 0.681
C -1.730 -1.687 1.735
C -3.072 -1.325 1.791
C -3.612 -0.531 0.787
C -2.812 -0.103 -0.269
H 4.846 -1.406 1.751
H 3.021 1.802 -0.297
H 3.808 0.932 -1.595
H 1.918 -0.750 -1.644
H 1.207 2.538 0.088
H -0.112 2.755 -1.063
H -0.403 1.922 0.454
H -1.181 0.635 -2.141
H -0.272 -0.868 -2.063
H 0.113 -1.530 0.645
H -1.303 -2.303 2.513
H -3.691 -1.658 2.613
H -4.653 -0.243 0.824
H -3.236 0.516 -1.049

SMILES: C#CC/C=C(\C)Cc1ccccc1

23
C7H13ClOS
C 0.580 -0.208 -4.288
C 0.908 0.229 -3.074
C 0.920 -0.626 -1.848
C 0.013 -0.115 -0.739
Cl -1.702 -0.172 -1.285
C 0.172 -0.925 0.536
C -0.677 -0.452 1.705
S -0.186 1.223 2.178
C -1.129 1.272 3.702
O 1.248 1.139 2.552
H 0.594 0.450 -5.145
H 0.287 -1.236 -4.453
H 1.191 1.268 -2.939
H 1.932 -0.652 -1.432
H 0.640 -1.651 -2.098
H 0.211 0.940 -0.551
H 1.222 -0.874 0.831
H -0.064 -1.969 0.324
H -1.738 -0.431 1.455
H -0.512 -1.087 2.576
H -2.190 1.179 3.474
H -0.790 0.465 4.349
H -0.932 2.234 4.168

SMILES: C=CC[C@@H](Cl)CC[S@@](C)=O

17
C6H8F2O
C 1.593 0.905 -1.476
C 1.979 -0.153 -0.770
C 1.652 -0.391 0.671
O 0.826 0.611 1.249
C -0.499 0.517 1.035
C -1.152 -0.349 0.258
C -2.626 -0.286 0.192
F -3.182 -1.470 0.584
F -3.044 -0.090 -1.092
H 0.984 1.682 -1.036
H 1.877 1.014 -2.512
H 2.588 -0.924 -1.229
H 1.185 -1.370 0.806
H 2.565 -0.378 1.264
H -1.027 1.271 1.603
H -0.666 -1.092 -0.356
H -3.054 0.503 0.807

SMILES: C=CCO/C=C/C(F)F

30
C12H14N2O2
C -3.975 -1.414 0.578
C -3.522 -0.489 -0.265
C -2.118 -0.434 -0.779
C -1.429 0.882 -0.386
C 0.009 0.922 -0.841
N 0.412 1.424 -1.944
C -0.560 2.033 -2.839
C 1.044 0.312 0.043
C 0.696 -0.399 1.194
C 1.671 -0.964 2.008
C 2.999 -0.799 1.658
N 4.034 -1.383 2.520
O 5.201 -1.223 2.193
O 3.665 -1.995 3.512
C 3.382 -0.098 0.522
C 2.398 0.449 -0.283
H -3.335 -2.214 0.929
H -4.995 -1.403 0.933
H -4.189 0.299 -0.598
H -2.115 -0.518 -1.869
H -1.552 -1.285 -0.397
H -1.484 1.008 0.695
H -1.974 1.718 -0.823
H -1.403 1.374 -3.056
H -0.953 2.958 -2.414
H -0.066 2.277 -3.775
H -0.340 -0.525 1.473
H 1.416 -1.516 2.898
H 4.430 0.006 0.288
H 2.657 0.998 -1.175

SMILES: C=CCC/C(=N\C)c1ccc([N+](=O)[O-])cc1

20
C8H9ClFN
N -2.962 1.942 0.098
C -1.733 1.288 0.026
C -1.102 1.088 -1.201
C 0.098 0.391 -1.268
C 0.691 -0.125 -0.122
C 1.962 -0.909 -0.227
Cl 3.238 -0.261 0.867
C 1.811 -2.372 0.146
F 0.932 -2.964 -0.742
C 0.055 0.072 1.103
C -1.139 0.769 1.180
H -3.141 2.579 -0.661
H -3.157 2.366 0.988
H -1.551 1.480 -2.105
H 0.574 0.247 -2.229
H 2.366 -0.835 -1.233
H 2.766 -2.888 0.077
H 1.404 -2.473 1.151
H 0.509 -0.304 2.011
H -1.619 0.913 2.139

SMILES: Nc1ccc([C@@H](Cl)CF)cc1